Geometry (computed, gas phase, Å, at the energy minimum):

48
C15H24N6O3
H 0.8421 3.7581 1.6671
C 2.1996 -3.3867 -2.7828
H -2.3100 3.6334 -0.4196
N -1.5854 -1.2667 -0.5452
H 0.8935 -3.4980 0.1370
C -1.4465 1.3248 0.7053
H -0.0510 2.5627 -0.2584
H -2.4092 -2.2621 1.7202
C -3.0708 -0.1964 1.8237
H -1.9120 1.3411 2.7996
H -3.2022 1.9604 1.7670
H -1.4617 -1.2417 2.8070
H 1.2441 -1.5651 -3.5623
H 2.0317 -1.4837 -0.1893
C -0.6835 2.6423 0.6287
C 0.5511 -2.1601 -1.5774
H -1.9838 1.1917 -0.2397
C 1.0035 -2.4693 -3.0106
C -0.9108 -1.7298 -1.5137
N 3.0456 0.4929 0.5327
H 0.8655 2.0237 2.0156
H -0.3682 3.0581 2.7389
C -2.4350 1.1900 1.8520
N 2.5503 2.2709 -0.7153
C -1.6360 3.8134 0.4188
O -0.4492 0.2926 0.8044
O 1.9950 -4.0103 -1.5048
H 3.1341 -2.8283 -2.7383
C -0.9583 -1.0220 0.7540
C -1.9856 -1.2648 1.8485
H -2.2401 3.9989 1.3079
H -0.0540 -4.1906 -1.1939
N 3.6635 1.5894 0.9235
H 0.2035 -2.9975 -3.5302
H -0.0899 -1.6626 0.9179
N 1.4581 -1.2048 -0.9683
C 2.3492 0.9509 -0.5003
H -1.4511 -1.8760 -2.4481
C 0.2172 2.8808 1.8352
H 2.2861 -4.1585 -3.5459
N 3.3900 2.6635 0.2037
O 0.7448 0.5603 -2.2047
H -1.0731 4.7217 0.2068
C 0.7853 -3.5327 -0.9470
C 1.4327 0.1027 -1.3141
H 4.2872 1.6172 1.7126
H -3.6605 -0.3054 0.9122
H -3.7458 -0.3287 2.6696

Structure: CC(C)[C@@H]1CCC[C@@H](/N=C\[C@]2(NC(=O)c3nn[nH]n3)CCOC2)O1

17
C6H6F3NO
H 0.2245 1.3049 1.9263
O 0.0749 -0.4413 -0.9365
H 0.8413 -2.6892 3.1579
H -2.8884 -0.0732 -0.9121
C 1.3366 -0.4099 -1.4124
C 0.7311 -0.7326 2.0222
F 1.3469 -1.0385 -2.5722
C 0.7883 -1.7732 2.6242
H -2.9585 1.6774 -1.0980
F 2.2119 -1.0077 -0.6090
H -1.7470 0.7306 -1.9939
C 0.6369 0.5281 1.2876
H 1.6297 0.8443 0.9684
F 1.7636 0.8418 -1.6012
C -0.2948 0.4214 0.1108
C -2.2881 0.8250 -1.0538
N -1.4089 0.9922 0.0915

Structure: C#CC/C(=N/C)OC(F)(F)F

34
C11H18N2OSSi
H -2.7699 0.0478 0.0567
N -1.1395 0.7884 2.3101
Si -0.8064 -1.0979 -0.9125
H 0.5692 -2.3255 -2.5839
H -1.8164 0.0921 4.1729
C 0.0376 0.7525 1.6037
C 2.3897 -0.1503 1.8053
C -1.0146 0.1816 3.4566
C 0.1003 1.4104 0.2564
H -3.2726 -1.2527 -1.0278
O 0.9846 3.4394 -0.8099
H 0.9405 3.1636 1.1871
C 1.0694 0.1020 2.2472
C 0.3889 0.3871 -0.8589
S 0.5312 -0.4794 3.7773
H -0.6997 -1.4015 -3.3940
C -0.4731 -2.0072 -2.5158
C 1.1118 2.5681 0.2900
H 0.9804 2.8616 -1.5879
H -1.1143 -3.2181 0.3034
C -2.5554 -0.4410 -0.8950
H 2.1240 2.1526 0.3539
H 1.4054 0.0114 -0.7017
H -0.5368 1.3211 -2.4546
H 0.7936 0.5002 -2.8807
N 0.4117 1.1047 -2.1646
H -0.9036 -1.8956 1.4489
H -2.7311 0.2828 -1.6934
H 4.5147 -0.5848 1.1366
H 0.4959 -2.5669 0.6090
H -1.0918 -2.9044 -2.5708
C 3.5193 -0.3912 1.4521
H -0.8865 1.8489 0.0865
C -0.5565 -2.2998 0.4979

Structure: C#Cc1scnc1[C@@H](CO)[C@H](N)[Si](C)(C)C

16
C6H6FNO2
O -0.9260 -1.7055 -0.3064
C 1.0332 1.1104 0.3882
C -0.9846 1.8471 -0.5386
H -2.3805 0.2881 -1.0586
H 0.5881 3.2002 0.0698
F -1.7885 2.8300 -0.9482
N 0.6708 -0.1671 0.3043
H 0.2003 -2.5684 1.2105
C -1.4170 0.5447 -0.6520
O 2.2503 1.3627 0.9060
C -0.0130 -2.6994 0.1523
H -0.5142 -3.6451 -0.0200
H 2.6354 0.5065 1.1204
C -0.5256 -0.4298 -0.2046
C 0.2526 2.1807 -0.0162
H 0.9187 -2.6551 -0.4068

Structure: COc1cc(F)cc(O)n1